Conformers (computed, isolated molecules, atoms numbered as in the SMILES, hydrogens last, machine-learned potential, ±0.004 eV):

**O=C(Oc1cnco1)[C@@H]1CCC[C@@H]2CCNCC[C@@H]21**

{"conformer": "1", "shape": "O1-C2-O3-C4 2°; C2-O3-C4-C5 -1°; O1-C2-C9-C10 5°; C2 on C9 equatorial; C14 on C13 equatorial; C18 on C19 axial", "energy_above_the_lowest_ev": 0.000}
{"conformer": "2", "shape": "O1-C2-O3-C4 2°; C2-O3-C4-C5 -1°; O1-C2-C9-C10 4°; C2 on C9 equatorial; C14 on C13 equatorial; C18 on C19 axial", "energy_above_the_lowest_ev": 0.024}
{"conformer": "3", "shape": "O1-C2-O3-C4 6°; C2-O3-C4-C5 -105°; O1-C2-C9-C10 9°; C2 on C9 equatorial; C14 on C13 equatorial; C18 on C19 axial", "energy_above_the_lowest_ev": 0.048}
{"conformer": "4", "shape": "O1-C2-O3-C4 -1°; C2-O3-C4-C5 0°; O1-C2-C9-C10 -168°; C2 on C9 equatorial; C14 on C13 equatorial; C18 on C19 axial", "energy_above_the_lowest_ev": 0.051}

**O=C(Oc1cnco1)[C@@H]1CCC[C@@H]2CCNCC[C@H]21**

{"conformer": "1", "shape": "O1-C2-O3-C4 -1°; C2-O3-C4-C5 -1°; O1-C2-C9-C10 88°; C2 on C9 equatorial; C14 on C13 equatorial; C18 on C19 equatorial", "energy_above_the_lowest_ev": 0.000}
{"conformer": "2", "shape": "O1-C2-O3-C4 -2°; C2-O3-C4-C5 1°; O1-C2-C9-C10 94°; C2 on C9 equatorial; C14 on C13 equatorial; C18 on C19 equatorial", "energy_above_the_lowest_ev": 0.000}
{"conformer": "3", "shape": "O1-C2-O3-C4 -4°; C2-O3-C4-C5 106°; O1-C2-C9-C10 96°; C2 on C9 equatorial; C14 on C13 equatorial; C18 on C19 equatorial", "energy_above_the_lowest_ev": 0.027}
{"conformer": "4", "shape": "O1-C2-O3-C4 -1°; C2-O3-C4-C5 2°; O1-C2-C9-C10 78°; C2 on C9 equatorial; C14 on C13 equatorial; C18 on C19 equatorial", "energy_above_the_lowest_ev": 0.057}
{"conformer": "5", "shape": "O1-C2-O3-C4 -2°; C2-O3-C4-C5 6°; O1-C2-C9-C10 86°; C2 on C9 equatorial; C14 on C13 equatorial; C18 on C19 equatorial", "energy_above_the_lowest_ev": 0.059}

**O=C(Oc1cnco1)[C@@H]1CCC[C@H]2CCNCC[C@@H]21**

{"conformer": "1", "shape": "O1-C2-O3-C4 4°; C2-O3-C4-C5 1°; O1-C2-C9-C10 15°", "energy_above_the_lowest_ev": 0.000}
{"conformer": "2", "shape": "O1-C2-O3-C4 4°; C2-O3-C4-C5 -106°; O1-C2-C9-C10 14°", "energy_above_the_lowest_ev": 0.026}
{"conformer": "3", "shape": "O1-C2-O3-C4 3°; C2-O3-C4-C5 106°; O1-C2-C9-C10 15°", "energy_above_the_lowest_ev": 0.029}
{"conformer": "4", "shape": "O1-C2-O3-C4 -4°; C2-O3-C4-C5 1°; O1-C2-C9-C10 -158°", "energy_above_the_lowest_ev": 0.054}
{"conformer": "5", "shape": "O1-C2-O3-C4 4°; C2-O3-C4-C5 -2°; O1-C2-C9-C10 41°; C2 on C9 axial; C14 on C13 equatorial; C18 on C19 equatorial", "energy_above_the_lowest_ev": 0.076}